**Bond dissociation enthalpies, calculated (isolated molecules, 298.15 K, ±2 kJ/mol)**

**Nc1ccc(-c2ncccn2)cc1**

bond: radicals formed | bond dissociation enthalpy (kJ/mol)
C-N: amino radical ([NH2]) + [c]1ccc(-c2ncccn2)cc1 | 440
C-C: Nc1cc[c]cc1 + [c]1ncccn1 | 500
N-H: [NH]c1ccc(-c2ncccn2)cc1 + hydrogen atom ([H]) | 378
C-H: Nc1[c]cc(-c2ncccn2)cc1 + hydrogen atom ([H]) | 474
C-H: Nc1c[c]c(-c2ncccn2)cc1 + hydrogen atom ([H]) | 476
C-H: Nc1ccc(-c2n[c]ccn2)cc1 + hydrogen atom ([H]) | 442
C-H: Nc1ccc(-c2nc[c]cn2)cc1 + hydrogen atom ([H]) | 480

**CCCPBr**

C-C: methyl radical ([CH3]) + [CH2]CPBr | 368
C-C: ethyl radical ([CH2]C) + [CH2]PBr | 357
C-P: [CH2]CC + [PH]Br | 294
Br-P: CCC[PH] + bromine atom ([Br]) | 289
C-H: [CH2]CCPBr + hydrogen atom ([H]) | 425
C-H: C[CH]CPBr + hydrogen atom ([H]) | 406
C-H: CC[CH]PBr + hydrogen atom ([H]) | 398
P-H: CCC[P]Br + hydrogen atom ([H]) | 322

**C=CC1CCCC(S)O1**

C-C: vinyl radical ([CH]=C) + SC1CCC[CH]O1 | 411
C-S: C=CC1CCC[CH]O1 + sulfanyl radical ([SH]) | 302
C-H: [CH]=CC1CCCC(S)O1 + hydrogen atom ([H]) | 467
C-H: C=[C]C1CCCC(S)O1 + hydrogen atom ([H]) | 459
C-H: C=C[C]1CCCC(S)O1 + hydrogen atom ([H]) | 344
C-H: C=CC1[CH]CCC(S)O1 + hydrogen atom ([H]) | 423
C-H: C=CC1C[CH]CC(S)O1 + hydrogen atom ([H]) | 414
C-H: C=CC1CC[CH]C(S)O1 + hydrogen atom ([H]) | 414
C-H: C=CC1CCC[C](S)O1 + hydrogen atom ([H]) | 386
S-H: C=CC1CCCC([S])O1 + hydrogen atom ([H]) | 364

**CC(C)CSCCN**

C-C: methyl radical ([CH3]) + C[CH]CSCCN | 366
C-C: isopropyl radical (C[CH]C) + [CH2]SCCN | 337
C-S: [CH2]C(C)C + NCC[S] | 308
C-S: CC(C)C[S] + [CH2]CN | 310
C-C: [CH2]SCC(C)C + [CH2]N | 314
C-N: [CH2]CSCC(C)C + amino radical ([NH2]) | 357
C-H: [CH2]C(C)CSCCN + hydrogen atom ([H]) | 428
C-H: C[C](C)CSCCN + hydrogen atom ([H]) | 398
C-H: CC(C)[CH]SCCN + hydrogen atom ([H]) | 388
C-H: CC(C)CS[CH]CN + hydrogen atom ([H]) | 391
C-H: CC(C)CSC[CH]N + hydrogen atom ([H]) | 376
N-H: CC(C)CSCC[NH] + hydrogen atom ([H]) | 420

**FC(F)(F)OC=CBr**

C-F: fluorine atom ([F]) + F[C](F)OC=CBr | 535
C-O: F[C](F)F + [O]C=CBr | 317
C-O: [O]C(F)(F)F + [CH]=CBr | 445
C-Br: [CH]=COC(F)(F)F + bromine atom ([Br]) | 340
C-H: FC(F)(F)O[C]=CBr + hydrogen atom ([H]) | 467
C-H: FC(F)(F)OC=[C]Br + hydrogen atom ([H]) | 468

**CC(C)(C)C1(NN)CCCCC2CCCC21**

C-C: methyl radical ([CH3]) + C[C](C)C1(NN)CCCCC2CCCC21 | 327
C-C: tert-butyl radical (C[C](C)C) + NN[C]1CCCCC2CCCC12 | 275
C-N: CC(C)(C)[C]1CCCCC2CCCC12 + [NH]N | 231
N-N: CC(C)(C)C1([NH])CCCCC2CCCC21 + amino radical ([NH2]) | 249
C-H: [CH2]C(C)(C)C1(NN)CCCCC2CCCC21 + hydrogen atom ([H]) | 416
N-H: CC(C)(C)C1([N]N)CCCCC2CCCC21 + hydrogen atom ([H]) | 333
N-H: CC(C)(C)C1(N[NH])CCCCC2CCCC21 + hydrogen atom ([H]) | 332
C-H: CC(C)(C)C1(NN)[CH]CCCC2CCCC21 + hydrogen atom ([H]) | 405
C-H: CC(C)(C)C1(NN)C[CH]CCC2CCCC21 + hydrogen atom ([H]) | 407
C-H: CC(C)(C)C1(NN)CC[CH]CC2CCCC21 + hydrogen atom ([H]) | 408
C-H: CC(C)(C)C1(NN)CCC[CH]C2CCCC21 + hydrogen atom ([H]) | 406
C-H: CC(C)(C)C1(NN)CCCC[C]2CCCC21 + hydrogen atom ([H]) | 398
C-H: CC(C)(C)C1(NN)CCCCC2[CH]CCC21 + hydrogen atom ([H]) | 412
C-H: CC(C)(C)C1(NN)CCCCC2C[CH]CC21 + hydrogen atom ([H]) | 409
C-H: CC(C)(C)C1(NN)CCCCC2CC[CH]C21 + hydrogen atom ([H]) | 410
C-H: CC(C)(C)C1(NN)CCCCC2CCC[C]21 + hydrogen atom ([H]) | 372

**COC(=O)CNS(=O)(=O)CC(C)=O**

C-O: methyl radical ([CH3]) + CC(=O)CS(=O)(=O)NCC([O])=O | 382
C-O: methoxy radical (C[O]) + CC(=O)CS(=O)(=O)NC[C]=O | 425
C-C: CO[C]=O + [CH2]NS(=O)(=O)CC(C)=O | 372
C-N: [CH2]C(=O)OC + CC(=O)CS([NH])(=O)=O | 366
N-S: COC(=O)C[NH] + CC(=O)C[S](=O)=O | 322
C-S: COC(=O)CN[S](=O)=O + [CH2]C(C)=O | 286
C-C: [CH2]S(=O)(=O)NCC(=O)OC + acetyl radical (C[C]=O) | 356
C-C: COC(=O)CNS(=O)(=O)C[C]=O + methyl radical ([CH3]) | 362
C-H: [CH2]OC(=O)CNS(=O)(=O)CC(C)=O + hydrogen atom ([H]) | 420
C-H: COC(=O)[CH]NS(=O)(=O)CC(C)=O + hydrogen atom ([H]) | 366
N-H: COC(=O)C[N]S(=O)(=O)CC(C)=O + hydrogen atom ([H]) | 447
C-H: COC(=O)CNS(=O)(=O)[CH]C(C)=O + hydrogen atom ([H]) | 414
C-H: [CH2]C(=O)CS(=O)(=O)NCC(=O)OC + hydrogen atom ([H]) | 404

**COCN(C)C(C)=O**

C-O: methyl radical ([CH3]) + CC(=O)N(C)C[O] | 352
C-O: methoxy radical (C[O]) + [CH2]N(C)C(C)=O | 339
C-N: [CH2]OC + C[N]C(C)=O | 377
C-N: COC[N]C(C)=O + methyl radical ([CH3]) | 377
C-N: C[N]COC + acetyl radical (C[C]=O) | 383
C-C: COCN(C)[C]=O + methyl radical ([CH3]) | 359
C-H: [CH2]OCN(C)C(C)=O + hydrogen atom ([H]) | 403
C-H: CO[CH]N(C)C(C)=O + hydrogen atom ([H]) | 397
C-H: [CH2]N(COC)C(C)=O + hydrogen atom ([H]) | 389
C-H: [CH2]C(=O)N(C)COC + hydrogen atom ([H]) | 413